Conformers (calculated, isolated molecules, atoms numbered as in the SMILES, hydrogens last, ±0.4 kJ/mol)

CCO[C@H]1C[C@H]2CCC[C@H]21

conformer	shape	relative energy (kJ/mol)
1	C1-C2-O3-C4 -179°; C2-O3-C4-C5 75°	0.00
2	C1-C2-O3-C4 69°; C2-O3-C4-C5 157°	5.31
3	C1-C2-O3-C4 77°; C2-O3-C4-C5 72°	5.69
4	C1-C2-O3-C4 178°; C2-O3-C4-C5 -177°	6.85
5	C1-C2-O3-C4 -178°; C2-O3-C4-C5 73°	9.24

CCO[C@H]1C[C@@H]2CCC[C@H]21

conformer	shape	relative energy (kJ/mol)
1	C1-C2-O3-C4 177°; C2-O3-C4-C5 -177°	0.00
2	C1-C2-O3-C4 179°; C2-O3-C4-C5 82°	2.81
3	C1-C2-O3-C4 -83°; C2-O3-C4-C5 -175°	5.30
4	C1-C2-O3-C4 70°; C2-O3-C4-C5 165°	6.43
5	C1-C2-O3-C4 84°; C2-O3-C4-C5 84°	8.41

CCO[C@H]1C[C@@H]2CCC[C@@H]21

conformer	shape	relative energy (kJ/mol)
1	C1-C2-O3-C4 178°; C2-O3-C4-C5 -179°	0.00
2	C1-C2-O3-C4 -80°; C2-O3-C4-C5 -176°	5.38
3	C1-C2-O3-C4 71°; C2-O3-C4-C5 166°	5.75
4	C1-C2-O3-C4 177°; C2-O3-C4-C5 -176°	7.72
5	C1-C2-O3-C4 -178°; C2-O3-C4-C5 73°	9.22

CCO[C@H]1C[C@H]2CCCC[C@H]2C[C@H]1C(N)(F)F

conformer	shape	relative energy (kJ/mol)
1	C1-C2-O3-C4 -71°; C2-O3-C4-C5 110°; C12-C13-C14-N15 50°; C13-C14-N15-H39 53°; hydrogen bond N15-H···O3 2.10 Å	0.00
2	C1-C2-O3-C4 177°; C2-O3-C4-C5 72°; C12-C13-C14-N15 52°; C13-C14-N15-H39 57°; hydrogen bond N15-H···O3 2.06 Å	3.10
3	C1-C2-O3-C4 -178°; C2-O3-C4-C5 86°; C12-C13-C14-N15 79°; C13-C14-N15-H39 -173°; hydrogen bond N15-H···O3 2.14 Å	5.93
4	C1-C2-O3-C4 -70°; C2-O3-C4-C5 106°; C12-C13-C14-N15 73°; C13-C14-N15-H39 -155°	7.11
5	C1-C2-O3-C4 -71°; C2-O3-C4-C5 108°; C12-C13-C14-N15 54°; C13-C14-N15-H39 -91°; hydrogen bond N15-H···O3 2.10 Å	11.41

CCO[C@H]1C[C@H]2CCCC[C@H]2C[C@@H]1C(N)(F)F

conformer	shape	relative energy (kJ/mol)
1	C1-C2-O3-C4 177°; C2-O3-C4-C5 151°; C12-C13-C14-N15 51°; C13-C14-N15-H39 -63°; O3 on C4 axial; C7 on C6 axial; C10 on C11 equatorial; C14 on C13 axial; C5 on C6 equatorial; C12 on C11 axial	0.00
2	C1-C2-O3-C4 177°; C2-O3-C4-C5 150°; C12-C13-C14-N15 51°; C13-C14-N15-H39 176°; O3 on C4 axial; C7 on C6 axial; C10 on C11 equatorial; C14 on C13 axial; C5 on C6 equatorial; C12 on C11 axial	0.32
3	C1-C2-O3-C4 -177°; C2-O3-C4-C5 85°; C12-C13-C14-N15 164°; C13-C14-N15-H39 174°; hydrogen bond N15-H···O3 2.04 Å	2.69
4	C1-C2-O3-C4 -82°; C2-O3-C4-C5 148°; C12-C13-C14-N15 168°; C13-C14-N15-H39 -61°; O3 on C4 axial; C7 on C6 axial; C10 on C11 equatorial; C14 on C13 axial; C5 on C6 equatorial; C12 on C11 axial	4.41
5	C1-C2-O3-C4 84°; C2-O3-C4-C5 86°; C12-C13-C14-N15 165°; C13-C14-N15-H39 173°; hydrogen bond N15-H···O3 2.04 Å	5.91

CCO[C@H]1C[C@H]2CCCC[C@@H]2C[C@@H]1C(N)(F)F

conformer	shape	relative energy (kJ/mol)
1	C1-C2-O3-C4 -178°; C2-O3-C4-C5 83°; C12-C13-C14-N15 163°; C13-C14-N15-H39 49°; O3 on C4 equatorial; C7 on C6 equatorial; C10 on C11 equatorial; C14 on C13 equatorial; C5 on C6 equatorial; C12 on C11 equatorial; hydrogen bond N15-H···O3 2.04 Å	0.00
2	C1-C2-O3-C4 -71°; C2-O3-C4-C5 111°; C12-C13-C14-N15 -178°; C13-C14-N15-H39 -25°; O3 on C4 equatorial; C7 on C6 equatorial; C10 on C11 equatorial; C14 on C13 equatorial; C5 on C6 equatorial; C12 on C11 equatorial	13.66
3	C1-C2-O3-C4 -179°; C2-O3-C4-C5 90°; C12-C13-C14-N15 -71°; C13-C14-N15-H39 -179°; O3 on C4 equatorial; C7 on C6 equatorial; C10 on C11 equatorial; C14 on C13 equatorial; C5 on C6 equatorial; C12 on C11 equatorial	17.18
4	C1-C2-O3-C4 83°; C2-O3-C4-C5 90°; C12-C13-C14-N15 -66°; C13-C14-N15-H39 -177°; O3 on C4 equatorial; C7 on C6 equatorial; C10 on C11 equatorial; C14 on C13 equatorial; C5 on C6 equatorial; C12 on C11 equatorial	20.21
5	C1-C2-O3-C4 83°; C2-O3-C4-C5 91°; C12-C13-C14-N15 56°; C13-C14-N15-H39 179°; O3 on C4 equatorial; C7 on C6 equatorial; C10 on C11 equatorial; C14 on C13 equatorial; C5 on C6 equatorial; C12 on C11 equatorial	24.39